Bonds broken and formed (computed, isolated molecules, 298.15 K, bond dissociation enthalpies in kJ/mol, from a machine-learned potential, ±1.9 kJ/mol)

CP(C)C1CC1S + Cl -> SC1CC1Cl + CPC: ΔH 61.6 kJ/mol
  broken: C-P in CP(C)C1CC1S 346.6, Cl-H in Cl 431.1
  formed: C-Cl in SC1CC1Cl 380.8, P-H in CPC 335.3